## Reaction enthalpies from bond strengths, calculated (gas phase, 298.15 K, bond dissociation enthalpies in kJ/mol, ±2 kJ/mol)

C#Cc1ccc(C(N)=O)cn1 + C (methane) -> CN (methylamine) + C#Cc1ccc(C=O)cn1; broken N-C in C#Cc1ccc(C(N)=O)cn1 414.1, C-H in C (methane) 438.0; formed N-C in CN (methylamine) 352.4, C-H in C#Cc1ccc(C=O)cn1 382.1; ΔH 852.1 - 734.5 = 117.6 kJ/mol